Geometry (calculated, isolated molecules, Å, at the energy minimum):

22
C6H13NOS
C -0.8282 -3.0842 -0.6713
H 0.6964 2.9781 -1.7026
H -0.6951 1.3406 -1.6878
H 0.5338 3.5761 -0.0430
C 1.0302 2.8326 -0.6776
H 2.1038 3.0092 -0.6360
O 1.2555 -2.1050 0.5919
S -0.1583 -2.4681 0.8718
H -1.9874 -0.3550 -0.9680
C -1.1865 -0.0955 -0.2891
C -0.3949 0.9039 -0.7422
C 1.2936 1.1085 1.0280
H -0.3370 -4.0341 -0.8638
H 0.6852 1.4837 1.8598
H -1.9032 -3.2295 -0.5719
N 0.7486 1.4766 -0.2589
H 1.3913 0.0268 1.0906
H 2.2870 1.5452 1.1152
H -2.1262 -1.2373 1.2514
C -1.1276 -0.9095 0.9547
H -0.6849 -0.3962 1.8045
H -0.5962 -2.3670 -1.4558

Structure: CN(C)/C=C\C[S@@](C)=O

26
C10H14N2
C 1.1342 0.0838 1.1275
N -2.0419 0.0178 -3.9761
C 2.6835 -0.6709 2.7887
C -1.0170 0.9474 -1.5190
H -3.5207 1.4243 -3.7479
H 0.4460 2.0334 -0.4160
H 1.9401 0.7172 0.7716
C 0.5455 -1.7852 2.5231
H 2.3796 -0.0827 3.6637
C -0.1258 0.3529 0.7535
H -0.9489 -0.2579 1.1009
H 1.0182 -2.6076 3.0553
C -0.4027 -0.0893 -2.2178
H 0.4801 -0.5710 -1.8198
H -1.1804 2.1420 0.2297
H 3.4353 -0.1076 2.2398
C -0.9431 -0.5090 -3.4252
C -0.4567 1.4525 -0.2101
N 1.5702 -0.9730 1.9107
H -2.6883 2.3031 -1.5900
H 3.1344 -1.5989 3.1351
H -0.0707 -1.2148 3.2309
C -2.1607 1.4989 -2.0857
H -0.4754 -1.3125 -3.9800
C -2.6288 1.0062 -3.2989
H -0.1061 -2.1990 1.7559

Structure: CN(C)/C=C/Cc1ccncc1

24
C8H15N
H -1.3744 -0.0039 -0.1614
H -0.3171 2.1740 -0.6022
H -2.4235 1.6499 -1.7839
H 0.7719 -1.7671 -1.5188
H 1.1242 -2.3521 3.0147
H 2.5715 -0.3920 2.4234
H 1.7693 -1.9485 0.6078
C 0.8888 -1.3196 0.5109
H -2.3816 0.4085 -3.0546
C -1.7981 1.1856 -2.5636
H -1.5513 1.9490 -3.2998
H 0.5019 2.3959 -2.1634
H -0.4027 -0.0172 1.6983
C 0.6851 -1.3669 3.0638
H -0.0600 -1.2369 3.8331
C 1.5489 -0.1968 2.7106
C 0.2262 1.6583 -1.4115
C 0.4708 -0.6486 1.7532
C -0.8933 -0.4287 -1.0564
N -0.5779 0.6167 -2.0249
H -1.6241 -1.0924 -1.5241
H 1.3917 0.7310 3.2383
H 1.1339 1.2286 -0.9940
C 0.3198 -1.2271 -0.6955

Structure: CN(C)C/C=C\C1CC1

22
C7H13NO
H -2.6515 -0.2586 2.8462
C 1.7864 0.3520 -2.3625
H -1.7755 -1.4311 -0.3618
H -1.7612 -1.7564 2.5097
H -0.6784 1.0416 2.7606
H -3.1183 -1.2665 1.4723
H 0.3582 1.0096 1.3294
H 1.6125 -1.2664 -0.9056
H 3.1096 2.1138 -2.6143
C -0.9039 -0.9612 0.0994
N -1.3912 -0.1276 1.1903
H 0.3219 -0.3879 2.4226
C 2.2461 1.7201 -2.0935
C -2.2725 -0.8958 2.0491
H -0.7060 0.6698 -1.3767
H 2.3474 -0.2220 -3.0929
H 2.0221 2.1529 -1.1266
H -0.2547 -1.7720 0.4731
C 1.0671 -0.4329 -1.3356
O 1.1041 1.4741 -2.9149
C -0.1746 -0.1645 -0.9340
C -0.2877 0.4090 1.9658

Structure: CN(C)C/C=C/[C@@H]1CO1

22
C7H13NO
H -2.8955 1.1507 0.6202
H 1.1001 -3.3891 -2.5393
C 1.6366 -0.9033 -0.1530
C 1.0710 -1.5173 -1.3657
H 2.7138 -0.9900 -0.0671
O 1.8956 -1.4185 -2.5405
C -2.2627 1.4544 1.4695
H -2.5196 0.8370 2.3288
H -0.9227 -0.6715 1.6985
H -0.7058 3.2190 0.3188
H 0.0189 -1.3637 -1.5658
H -1.0568 1.9305 -0.8530
H -2.4906 2.4914 1.7093
C 0.9559 -0.2731 0.8081
C -0.4927 2.1837 0.0592
N -0.8481 1.3240 1.1750
H 1.5076 0.1363 1.6465
H -1.0245 -0.4025 -0.0404
H 2.5749 -3.1225 -1.4744
C 1.7003 -2.7026 -1.9560
H 0.5688 2.0921 -0.1598
C -0.5245 -0.0653 0.8811

Structure: CN(C)C/C=C\[C@@H]1CO1

23
C7H13NO2
H 0.1701 -2.1074 1.5896
C 1.6977 1.4752 0.3897
O 3.3295 1.3173 -1.3627
H -0.3884 0.1040 1.8230
C -0.9869 0.1674 0.9124
H -1.5095 -2.4555 1.1283
H 0.4027 3.0483 -0.4461
C -0.8188 1.5186 0.2747
H 1.5830 0.7057 1.1545
H 2.3802 2.2364 0.7577
H -1.0587 -1.8003 -1.7985
H -1.4295 -0.0784 -1.6765
H -2.4539 -1.2650 -0.8350
C -1.4264 -1.0212 -1.1341
C 2.3588 0.8459 -0.8332
H 0.9776 -0.4969 -0.7402
H -2.0342 0.0120 1.2039
N -0.5446 -0.9169 0.0251
H -1.7127 2.0473 -0.0293
C 0.3697 2.0844 0.0463
C -0.5168 -2.1818 0.7484
O 1.7807 -0.2690 -1.2821
H -0.1695 -2.9704 0.0841

Structure: CN(C)C/C=C\CC(=O)O